## Conformers of N#CCCC(=O)/C=C/[N+](=O)[O-] (computed, isolated molecules, atoms numbered as in the SMILES, hydrogens last, ±0.4 kJ/mol)

conformer: shape, ΔE (kJ/mol)
- 1: C2-C3-C4-C5 180°; C3-C4-C5-O6 0°; C4-C5-C7-C8 180°; C7-C8-N9-O10 0°, 0.00
- 2: C2-C3-C4-C5 180°; C3-C4-C5-O6 0°; C4-C5-C7-C8 1°; C7-C8-N9-O10 -180°, 1.54
- 3: C2-C3-C4-C5 -70°; C3-C4-C5-O6 -9°; C4-C5-C7-C8 -176°; C7-C8-N9-O10 1°, 2.76
- 4: C2-C3-C4-C5 -70°; C3-C4-C5-O6 -10°; C4-C5-C7-C8 -1°; C7-C8-N9-O10 -180°, 4.79